# Reaction enthalpies from bond strengths, computed (isolated molecules, 298.15 K, bond dissociation enthalpies in kJ/mol, ±2 kJ/mol)

COC(=O)C1CC1N + F -> COC(=O)C1CC1F + N
Broken: C-N in COC(=O)C1CC1N 404.4, F-H in F 570.3
Formed: C-F in COC(=O)C1CC1F 500.9, N-H in N 448.6
ΔH = 974.7 - 949.5 = 25.2 kJ/mol